Enthalpies of isomers of C10H13N, calculated (gas phase, 298.15 K, ±0.02 eV)

| isomer | relative enthalpy (eV) |
| --- | --- |
| C=CC/C(=C/CC#N)C1CC1 | 1.970 |
| C=Cc1ccccc1N(C)C | 0.660 |
| C=Cc1cccc(C(C)C)n1 | 0.000 |